Enthalpies of isomers, computed (gas phase, 298.15 K)

C8H10ClNO (±2 kJ/mol):

isomer: enthalpy above the lowest of these (kJ/mol)
NC(=O)/C=C/C=C/C=C/CCl: 63.1
N#CC[C@@H]1CC[C@@H](CCl)C1=O: 0.0
NCc1cc(Cl)c(C2CC2)o1: 148.5
CC(=O)N/C=C/C=C/C=C\Cl: 70.2
ClCc1cc(C2CCC2)on1: 199.6

C5H8Cl2FNS2 (±0.9 kJ/mol):

F[C@@H](Cl)S[C@H]1NC[C@H](Cl)CS1: 2.6
F[C@@H](Cl)S[C@@H]1NC[C@H](Cl)CS1: 4.4
F[C@@H](Cl)S[C@H]1NC[C@@H](Cl)CS1: 0.0
F[C@@H](Cl)S[C@@H]1NC[C@@H](Cl)CS1: 7.6

C14H18O (±3 kJ/mol):

COC/C=C/[C@@H]1C[C@H]1Cc1ccccc1: 206.9
CC(=O)CCc1cccc(C2CCC2)c1: 77.7
CC(=O)C/C=C/c1cccc(C(C)C)c1: 46.4
O=CC[C@@H](Cc1ccccc1)CC1CC1: 122.8
CC(=O)[C@@H]1CCC[C@H]1Cc1ccccc1: 0.0
C=C[C@H]1CC[C@H](Oc2ccccc2)CC1: 78.8
Cc1ccc(CC(=O)CC2CCC2)cc1: 81.2
CC1(CC(=O)c2ccccc2)CCCC1: 5.8

C5H8O3S2 (±0.8 kJ/mol):

C[S@@](=O)CC(=O)/C=C(\O)S: 0.0
C[S@@](=O)CC(=O)/C=C(/O)S: 27.9

C4H10O2S (±1.4 kJ/mol):

C[S@@](=O)CCCO: 53.1
OCC[C@@H](O)CS: 0.0
COC(CS)OC: 64.5

C4H7N3O (±1.5 kJ/mol):

C1N=NN[C@@H]1[C@H]1CO1: 244.3
CC(=O)[C@@H]1CN=NN1: 129.4
[N-]=[N+]=CC(=O)CCN: 125.7
CC(=O)NCN=C=N: 0.0
CN(CCC#N)N=O: 205.9

C7H8N2O (±0.8 kJ/mol):

C#C[C@@H]1CO[C@H](C=[N+]=[N-])C1: 0.2
C#C[C@@H]1CO[C@@H](C=[N+]=[N-])C1: 0.0

C10H22N2OS (±3 kJ/mol):

CSCC(C)(C)[C@@H]1CN[C@H](NO)[C@H]1C: 18.4
NN[C@@H]1CCCC[C@H](S)C[C@@H]1CCO: 0.0